## Conformers (calculated, gas phase, atoms numbered as in the SMILES, hydrogens last, machine-learned potential, ±0.1 kcal/mol)

### CC(=O)[C@@H]1CCCC[C@@H]1Br

conformer  shape                                                     ΔE (kcal/mol)
1          C1-C2-C4-C5 175°; C2 on C4 equatorial; Br10 on C9 axial   0.00
2          C1-C2-C4-C5 -112°; C2 on C4 axial; Br10 on C9 equatorial  1.10
3          C1-C2-C4-C5 99°; C2 on C4 axial; Br10 on C9 equatorial    4.22
4          C1-C2-C4-C5 -127°                                         6.82
5          C1-C2-C4-C5 6°                                            6.88

### CC(=O)[C@@H]1CCCC[C@H]1Br

conformer  shape                                                          ΔE (kcal/mol)
1          C1-C2-C4-C5 -109°; C2 on C4 equatorial; Br10 on C9 equatorial  0.00
2          C1-C2-C4-C5 -52°; C2 on C4 axial; Br10 on C9 axial             1.11
3          C1-C2-C4-C5 83°; C2 on C4 equatorial; Br10 on C9 equatorial    1.28
4          C1-C2-C4-C5 175°; C2 on C4 axial; Br10 on C9 axial             2.40
5          C1-C2-C4-C5 -154°; C2 on C4 axial; Br10 on C9 axial            2.94